**Calculated reaction thermochemistry (gas phase, 298.15 K, ±3 kJ/mol)**

| reaction | ΔH (kJ/mol) | Gibbs energy of reaction (kJ/mol) | log10 K |
| --- | --- | --- | --- |
| CN(C)C(=O)C1CO1 + O → CN(C)C(=O)C(O)CO | -113 | -64 | 11.2 |
| CS(=O)(=O)C(=O)C1CO1 + ClCl → O=C(C1CO1)S(=O)(=O)CCl + Cl | -89 | -85 | 15.0 |